Conformers (computed, gas phase, atoms numbered as in the SMILES, hydrogens last, machine-learned potential, ±0.1 kcal/mol)

NC(=O)N[C@H](Cl)c1ccccc1N:

conformer	shape	ΔE (kcal/mol)
1	H14-N1-C2-O3 -154°; N1-C2-N4-C5 170°; C2-N4-C5-Cl6 -79°; N4-C5-C7-C8 -123°; C11-C12-N13-H22 -134°	0.00
2	H14-N1-C2-O3 15°; N1-C2-N4-C5 172°; C2-N4-C5-Cl6 -83°; N4-C5-C7-C8 -123°; C11-C12-N13-H22 -135°	0.29
3	H14-N1-C2-O3 -14°; N1-C2-N4-C5 166°; C2-N4-C5-Cl6 -83°; N4-C5-C7-C8 10°; C11-C12-N13-H22 143°	2.43

NC(=O)N[C@H](Sc1nnsn1)[C@]1(C(F)F)CCN[C@@H]1N:

conformer	shape	ΔE (kcal/mol)
1	H21-N1-C2-O3 -14°; N1-C2-N4-C5 167°; C2-N4-C5-S6 -76°; N4-C5-S6-C7 126°; C5-S6-C7-N8 -168°; hydrogen bond N4-H···N20 2.17 Å	0.00
2	H21-N1-C2-O3 16°; N1-C2-N4-C5 175°; C2-N4-C5-S6 -90°; N4-C5-S6-C7 54°; C5-S6-C7-N8 -84°; hydrogen bond N4-H···N20 2.12 Å	0.21
3	H21-N1-C2-O3 -15°; N1-C2-N4-C5 171°; C2-N4-C5-S6 -76°; N4-C5-S6-C7 123°; C5-S6-C7-N8 -164°; hydrogen bond N4-H···N20 2.25 Å	2.42
4	H21-N1-C2-O3 -151°; N1-C2-N4-C5 170°; C2-N4-C5-S6 -74°; N4-C5-S6-C7 114°; C5-S6-C7-N8 32°	2.75
5	H21-N1-C2-O3 -145°; N1-C2-N4-C5 27°; C2-N4-C5-S6 -139°; N4-C5-S6-C7 75°; C5-S6-C7-N8 8°; hydrogen bond N1-H···N8 2.13 Å	3.63

NC(=O)N[C@H](Sc1nnsn1)[C@@]1(C(F)F)CCN[C@H]1N:

conformer	shape	ΔE (kcal/mol)
1	H21-N1-C2-O3 15°; N1-C2-N4-C5 -172°; C2-N4-C5-S6 -88°; N4-C5-S6-C7 133°; C5-S6-C7-N8 -164°; hydrogen bond N4-H···N18 2.06 Å	0.00
2	H21-N1-C2-O3 -152°; N1-C2-N4-C5 -16°; C2-N4-C5-S6 -87°; N4-C5-S6-C7 116°; C5-S6-C7-N8 167°; hydrogen bond N1-H···N11 2.18 Å; hydrogen bond N4-H···N20 2.22 Å	0.60
3	H21-N1-C2-O3 14°; N1-C2-N4-C5 159°; C2-N4-C5-S6 -122°; N4-C5-S6-C7 87°; C5-S6-C7-N8 -28°	1.92
4	H21-N1-C2-O3 -11°; N1-C2-N4-C5 22°; C2-N4-C5-S6 -138°; N4-C5-S6-C7 66°; C5-S6-C7-N8 -169°; hydrogen bond N1-H···N11 2.24 Å	2.19
5	H21-N1-C2-O3 -15°; N1-C2-N4-C5 165°; C2-N4-C5-S6 -101°; N4-C5-S6-C7 -55°; C5-S6-C7-N8 -141°; hydrogen bond N4-H···N11 2.07 Å; hydrogen bond N20-H···O3 2.11 Å	2.92

NC(=O)N[C@H](Sc1nnsn1)[C@@]1(C(F)F)CCN[C@@H]1N:

conformer	shape	ΔE (kcal/mol)
1	H21-N1-C2-O3 -157°; N1-C2-N4-C5 165°; C2-N4-C5-S6 -99°; N4-C5-S6-C7 -60°; C5-S6-C7-N8 -149°; hydrogen bond N4-H···N11 2.14 Å	0.00
2	H21-N1-C2-O3 14°; N1-C2-N4-C5 174°; C2-N4-C5-S6 -113°; N4-C5-S6-C7 -54°; C5-S6-C7-N8 -155°; hydrogen bond N4-H···N11 2.16 Å	1.97
3	H21-N1-C2-O3 157°; N1-C2-N4-C5 167°; C2-N4-C5-S6 -102°; N4-C5-S6-C7 -61°; C5-S6-C7-N8 -147°; hydrogen bond N4-H···N11 2.19 Å	2.43
4	H21-N1-C2-O3 158°; N1-C2-N4-C5 167°; C2-N4-C5-S6 -117°; N4-C5-S6-C7 -51°; C5-S6-C7-N8 44°; hydrogen bond N4-H···N8 2.01 Å; hydrogen bond N20-H···O3 2.24 Å	2.53
5	H21-N1-C2-O3 -157°; N1-C2-N4-C5 167°; C2-N4-C5-S6 -98°; N4-C5-S6-C7 -48°; C5-S6-C7-N8 8°; hydrogen bond N4-H···N8 2.04 Å	3.34

NC(=O)NC[C@H]1CN[C@H](F)C1:

conformer	shape	ΔE (kcal/mol)
1	H12-N1-C2-O3 152°; N1-C2-N4-C5 -170°; C2-N4-C5-C6 179°; N4-C5-C6-C7 -58°; hydrogen bond N4-H···N8 2.22 Å	0.00
2	H12-N1-C2-O3 -150°; N1-C2-N4-C5 171°; C2-N4-C5-C6 81°; N4-C5-C6-C7 66°	0.94
3	H12-N1-C2-O3 -149°; N1-C2-N4-C5 171°; C2-N4-C5-C6 -73°; N4-C5-C6-C7 -177°	1.20
4	H12-N1-C2-O3 -15°; N1-C2-N4-C5 173°; C2-N4-C5-C6 -92°; N4-C5-C6-C7 57°	2.40
5	H12-N1-C2-O3 16°; N1-C2-N4-C5 -21°; C2-N4-C5-C6 -66°; N4-C5-C6-C7 -176°	2.91

NC(=O)NC[C@H]1CN[C@@H](F)C1:

conformer	shape	ΔE (kcal/mol)
1	H12-N1-C2-O3 155°; N1-C2-N4-C5 -167°; C2-N4-C5-C6 109°; N4-C5-C6-C7 -54°	0.00
2	H12-N1-C2-O3 -153°; N1-C2-N4-C5 171°; C2-N4-C5-C6 179°; N4-C5-C6-C7 -59°	0.22
3	H12-N1-C2-O3 12°; N1-C2-N4-C5 162°; C2-N4-C5-C6 -101°; N4-C5-C6-C7 -67°	0.36
4	H12-N1-C2-O3 15°; N1-C2-N4-C5 -171°; C2-N4-C5-C6 72°; N4-C5-C6-C7 60°	1.02
5	H12-N1-C2-O3 15°; N1-C2-N4-C5 -171°; C2-N4-C5-C6 -82°; N4-C5-C6-C7 178°	1.05